Computed reaction energies (isolated molecules, 298.15 K, ±0.5 kcal/mol)

| reaction | type | heat of reaction (kcal/mol) | ΔG (kcal/mol) | log10 K |
| --- | --- | --- | --- | --- |
| CCC + CCC#N -> CCCCC#N + C | reverse of the exchange of groups with methane | -3.2 | -1.7 | 1.3 |
| CCC(Cl)CC#N + Cl -> CCCCC#N + ClCl | reverse of the chlorination of a saturated carbon | 30.0 | 29.3 | -21.5 |
| CC#N + CCCC -> CCCCC#N + C | reverse of the exchange of groups with methane | -2.5 | -1.8 | 1.3 |
| CCCCC(N)=O -> CCCCC#N + O | reverse of the addition of water to the C≡N bond | 16.5 | 5.6 | -4.1 |
| N#CCCCCCl + Cl -> CCCCC#N + ClCl | reverse of the chlorination of a saturated carbon | 28.8 | 27.9 | -20.4 |
| CCCCC(=O)NC + O -> CCCCC(=O)O + CN | reverse of the condensation of the acid with methylamine | 6.1 | 5.6 | -4.1 |
| CCCCC + O=CO -> CCCCC(=O)O + C | reverse of the exchange of groups with methane | -10.2 | -8.7 | 6.4 |
| CCCC + O=C=O -> CCCCC(=O)O | reverse of the loss of carbon dioxide | 6.3 | 16.4 | -12.0 |
| O=C(O)CCCCCl + Cl -> CCCCC(=O)O + ClCl | reverse of the chlorination of a saturated carbon | 29.1 | 28.4 | -20.8 |
| CCC(Cl)CC(=O)O + Cl -> CCCCC(=O)O + ClCl | reverse of the chlorination of a saturated carbon | 30.9 | 30.1 | -22.1 |
| CCCCC(=O)OC + O -> CCCCC(=O)O + CO | reverse of the esterification with methanol | 4.8 | 3.5 | -2.6 |
| CC + CCCC(=O)O -> CCCCC(=O)O + C | reverse of the exchange of groups with methane | -2.7 | -2.0 | 1.5 |
| CCCC(Cl)C(C)(C)C + Cl -> CCCCC(C)(C)C + ClCl | reverse of the chlorination of a saturated carbon | 31.1 | 30.2 | -22.2 |
| CC + CCCC(C)(C)C -> CCCCC(C)(C)C + C | reverse of the exchange of groups with methane | -2.7 | -1.9 | 1.4 |
| CCC(Cl)CC(C)(C)C + Cl -> CCCCC(C)(C)C + ClCl | reverse of the chlorination of a saturated carbon | 30.4 | 29.2 | -21.4 |
| CC(C)(C)C + CCCC -> CCCCC(C)(C)C + C | reverse of the exchange of groups with methane | -1.4 | -1.4 | 1.0 |